Molecules relaxed and distorted: calculated positions (Å); atoms in the order of the SMILES, hydrogens last

## C#CC[C@@H](O)/C=C\C(=O)c1ccc(C#N)cc1

Relaxed:
{"atoms": ["C", "C", "C", "C", "O", "C", "C", "C", "O", "C", "C", "C", "C", "C", "N", "C", "C", "H", "H", "H", "H", "H", "H", "H", "H", "H", "H", "H"],
 "positions": [[2.239, 2.158, 3.852], [2.883, 1.822, 2.892], [3.622, 1.392, 1.708], [2.696, 0.854, 0.625], [3.527, 0.476, -0.454], [1.897, -0.326, 1.129], [0.826, -0.859, 0.523], [0.28, -0.358, -0.754], [0.977, 0.232, -1.57], [-1.163, -0.595, -1.057], [-2.081, -0.932, -0.062], [-3.421, -1.108, -0.378], [-3.842, -0.957, -1.699], [-5.226, -1.144, -2.028], [-6.344, -1.294, -2.29], [-2.928, -0.619, -2.701], [-1.596, -0.434, -2.375], [1.686, 2.464, 4.706], [4.336, 0.611, 1.973], [4.19, 2.223, 1.292], [2.007, 1.645, 0.317], [2.923, 0.294, -1.184], [2.228, -0.777, 2.057], [0.327, -1.704, 0.978], [-1.761, -1.038, 0.963], [-4.14, -1.359, 0.389], [-3.27, -0.505, -3.719], [-0.872, -0.163, -3.13]]}

76.0 kcal/mol higher:
{"atoms": ["C", "C", "C", "C", "O", "C", "C", "C", "O", "C", "C", "C", "C", "C", "N", "C", "C", "H", "H", "H", "H", "H", "H", "H", "H", "H", "H", "H"],
 "positions": [[2.239, 2.158, 3.852], [2.883, 1.822, 2.892], [3.622, 1.392, 1.708], [2.696, 0.854, 0.625], [3.527, 0.476, -0.454], [1.897, -0.326, 1.129], [0.826, -0.859, 0.523], [0.28, -0.358, -0.754], [0.977, 0.232, -1.57], [-1.163, -0.595, -1.057], [-2.081, -0.932, -0.062], [-3.421, -1.108, -0.378], [-3.842, -0.957, -1.699], [-5.226, -1.144, -2.028], [-6.68, -1.338, -2.369], [-2.928, -0.619, -2.701], [-1.596, -0.434, -2.375], [1.686, 2.464, 4.706], [4.336, 0.611, 1.973], [4.19, 2.223, 1.292], [2.007, 1.645, 0.317], [2.923, 0.294, -1.184], [2.228, -0.777, 2.057], [0.327, -1.704, 0.978], [-1.761, -1.038, 0.963], [-4.14, -1.359, 0.389], [-3.27, -0.505, -3.719], [-0.872, -0.163, -3.13]]}

## C[S@@](=O)[C@H]1C(=O)OC[C@@H]1C1CC1

105.0 kcal/mol higher:
{"atoms": ["C", "S", "O", "C", "C", "O", "O", "C", "C", "C", "C", "C", "H", "H", "H", "H", "H", "H", "H", "H", "H", "H", "H", "H"],
 "positions": [[-3.121, -0.904, 1.125], [-2.188, -0.503, -0.36], [-2.488, 0.647, -0.843], [-0.638, -0.493, 0.387], [-0.09, -1.961, 0.785], [-0.382, -2.551, 1.769], [0.77, -2.234, -0.097], [0.914, -1.439, -1.274], [0.365, -0.083, -0.718], [1.625, 0.728, -0.045], [1.367, 2.188, 0.189], [2.276, 1.786, -0.855], [-2.71, -1.638, 1.794], [-4.101, -1.016, 0.837], [-2.969, 0.028, 1.82], [-0.668, 0.277, 1.326], [0.429, -1.722, -2.011], [1.872, -1.22, -1.448], [-0.005, 0.705, -1.371], [2.17, 0.387, 0.711], [0.405, 2.713, -0.074], [1.731, 2.73, 0.969], [3.315, 1.934, -0.722], [1.961, 1.974, -1.947]]}

Relaxed:
{"atoms": ["C", "S", "O", "C", "C", "O", "O", "C", "C", "C", "C", "C", "H", "H", "H", "H", "H", "H", "H", "H", "H", "H", "H", "H"],
 "positions": [[-3.095, -0.844, 1.197], [-2.222, -0.601, -0.347], [-2.533, 0.766, -0.823], [-0.551, -0.491, 0.399], [-0.067, -1.879, 0.772], [-0.389, -2.535, 1.721], [0.805, -2.314, -0.16], [0.932, -1.352, -1.226], [0.449, -0.02, -0.649], [1.562, 0.779, -0.023], [1.344, 2.247, 0.195], [2.299, 1.776, -0.87], [-2.692, -1.723, 1.699], [-4.144, -0.983, 0.95], [-2.962, 0.052, 1.8], [-0.626, 0.16, 1.269], [0.316, -1.69, -2.059], [1.976, -1.332, -1.524], [-0.043, 0.59, -1.409], [2.142, 0.254, 0.726], [0.397, 2.654, -0.127], [1.76, 2.699, 1.083], [3.355, 1.908, -0.696], [1.988, 1.88, -1.898]]}